Computed conformers (isolated molecules, atoms numbered as in the SMILES, hydrogens last, from a machine-learned potential, ±0.4 kJ/mol):

CC(=O)/C=C/C=C/C=C\C1CC1

{"conformer": "1", "shape": "C1-C2-C4-C5 180°; C4-C5-C6-C7 -180°; C6-C7-C8-C9 179°; C8-C9-C10-C11 -145°", "delta_e_kj_per_mol": 0.00}
{"conformer": "2", "shape": "C1-C2-C4-C5 1°; C4-C5-C6-C7 -180°; C6-C7-C8-C9 179°; C8-C9-C10-C11 145°", "delta_e_kj_per_mol": 7.64}
{"conformer": "3", "shape": "C1-C2-C4-C5 0°; C4-C5-C6-C7 180°; C6-C7-C8-C9 180°; C8-C9-C10-C11 36°", "delta_e_kj_per_mol": 12.12}
{"conformer": "4", "shape": "C1-C2-C4-C5 1°; C4-C5-C6-C7 -180°; C6-C7-C8-C9 -35°; C8-C9-C10-C11 -159°", "delta_e_kj_per_mol": 12.29}
{"conformer": "5", "shape": "C1-C2-C4-C5 -179°; C4-C5-C6-C7 -179°; C6-C7-C8-C9 -179°; C8-C9-C10-C11 -36°", "delta_e_kj_per_mol": 13.13}

CC(=O)/C=C/C=C\C=C/C1CC1

{"conformer": "1", "shape": "C1-C2-C4-C5 -179°; C4-C5-C6-C7 -180°; C6-C7-C8-C9 180°; C8-C9-C10-C11 -147°", "delta_e_kj_per_mol": 0.00}
{"conformer": "2", "shape": "C1-C2-C4-C5 2°; C4-C5-C6-C7 -175°; C6-C7-C8-C9 52°; C8-C9-C10-C11 151°", "delta_e_kj_per_mol": 4.66}
{"conformer": "3", "shape": "C1-C2-C4-C5 0°; C4-C5-C6-C7 -180°; C6-C7-C8-C9 180°; C8-C9-C10-C11 147°", "delta_e_kj_per_mol": 7.77}
{"conformer": "4", "shape": "C1-C2-C4-C5 1°; C4-C5-C6-C7 -178°; C6-C7-C8-C9 177°; C8-C9-C10-C11 37°", "delta_e_kj_per_mol": 13.04}

CC(=O)/C=C/C=C/C=C/CC#N

{"conformer": "1", "shape": "C1-C2-C4-C5 0°; C4-C5-C6-C7 -180°; C6-C7-C8-C9 180°; C8-C9-C10-C11 0°", "delta_e_kj_per_mol": 0.00}
{"conformer": "2", "shape": "C1-C2-C4-C5 -178°; C4-C5-C6-C7 -179°; C6-C7-C8-C9 -179°; C8-C9-C10-C11 2°", "delta_e_kj_per_mol": 0.17}
{"conformer": "3", "shape": "C1-C2-C4-C5 1°; C4-C5-C6-C7 180°; C6-C7-C8-C9 180°; C8-C9-C10-C11 122°", "delta_e_kj_per_mol": 3.41}
{"conformer": "4", "shape": "C1-C2-C4-C5 -179°; C4-C5-C6-C7 -179°; C6-C7-C8-C9 -179°; C8-C9-C10-C11 125°", "delta_e_kj_per_mol": 4.30}
{"conformer": "5", "shape": "C1-C2-C4-C5 -1°; C4-C5-C6-C7 179°; C6-C7-C8-C9 -29°; C8-C9-C10-C11 0°", "delta_e_kj_per_mol": 12.67}

CC(=O)/C=C/C=C\C=C/CC#N

{"conformer": "1", "shape": "C1-C2-C4-C5 -2°; C4-C5-C6-C7 177°; C6-C7-C8-C9 -59°; C8-C9-C10-C11 119°", "delta_e_kj_per_mol": 0.00}
{"conformer": "2", "shape": "C1-C2-C4-C5 179°; C4-C5-C6-C7 179°; C6-C7-C8-C9 179°; C8-C9-C10-C11 124°", "delta_e_kj_per_mol": 0.12}
{"conformer": "3", "shape": "C1-C2-C4-C5 0°; C4-C5-C6-C7 180°; C6-C7-C8-C9 179°; C8-C9-C10-C11 118°", "delta_e_kj_per_mol": 0.29}
{"conformer": "4", "shape": "C1-C2-C4-C5 0°; C4-C5-C6-C7 -175°; C6-C7-C8-C9 54°; C8-C9-C10-C11 132°", "delta_e_kj_per_mol": 6.74}